Tautomeric equilibria, computed (isolated molecules, 298.15 K, from a machine-learned potential, ±3 kJ/mol)

tautomer A: tautomer B; ΔH (A to B) (kJ/mol); ΔG (A to B) (kJ/mol); B at equilibrium (%)
C=C(O)N=C1Cc2ccc(C(=C)O)cc2O1: CC(=O)Nc1cc2ccc(C(C)=O)cc2o1; -160.9; -165.1; >99
C=C(O)Nc1cc2ccc(C(=C)O)cc2o1: CC(=O)Nc1cc2ccc(C(C)=O)cc2o1; -154.8; -158.0; >99
CC(=O)N=C1Cc2ccc(C(C)=O)cc2O1: CC(=O)Nc1cc2ccc(C(C)=O)cc2o1; -36.6; -38.3; >99
C=C(O)N=C1C=C2C=CC(C(=C)O)C=C2O1: CC(=O)Nc1cc2ccc(C(C)=O)cc2o1; -254.2; -257.1; >99
CC(=O)N=C1Cc2ccc(C(C)C)cc2O1: CC(=O)Nc1cc2ccc(C(C)C)cc2o1; -28.5; -30.2; >99
C=C(O)N=C1Cc2ccc(C(C)C)cc2O1: CC(=O)Nc1cc2ccc(C(C)C)cc2o1; -102.0; -104.8; >99
C=C(O)Nc1cc2ccc(C(C)C)cc2o1: CC(=O)Nc1cc2ccc(C(C)C)cc2o1; -99.1; -100.5; >99
CC(O)=Nc1cc2ccc(C(C)C)cc2o1: CC(=O)Nc1cc2ccc(C(C)C)cc2o1; -30.4; -33.3; >99
C=C(O)N=C1Cc2ccc(C(=N)O)cc2O1: CC(=O)Nc1cc2ccc(C(N)=O)cc2o1; -157.3; -161.1; >99
C=C(O)Nc1cc2ccc(C(=N)O)cc2o1: CC(=O)Nc1cc2ccc(C(N)=O)cc2o1; -147.9; -151.0; >99
C=C(O)N=C1C=C2C=CC(C(N)=O)C=C2O1: CC(=O)Nc1cc2ccc(C(N)=O)cc2o1; -195.9; -197.7; >99
C=C(O)N=C1C=c2ccc(=C(N)O)cc2O1: CC(=O)Nc1cc2ccc(C(N)=O)cc2o1; -225.6; -228.5; >99
CC(O)=Nc1cc2ccc(C)cc2o1: CC(=O)Nc1cc2ccc(C)cc2o1; -30.3; -33.4; >99
CC(=O)N=C1Cc2ccc(C)cc2O1: CC(=O)Nc1cc2ccc(C)cc2o1; -28.7; -30.5; >99
C=C(O)N=C1Cc2ccc(C)cc2O1: CC(=O)Nc1cc2ccc(C)cc2o1; -102.4; -105.3; >99
C=C(O)Nc1cc2ccc(C)cc2o1: CC(=O)Nc1cc2ccc(C)cc2o1; -99.1; -100.9; >99
CC(=O)N=C1Cc2ccc(C3CC3)cc2O1: CC(=O)Nc1cc2ccc(C3CC3)cc2o1; -28.2; -30.4; >99
C=C(O)Nc1cc2ccc(C3CC3)cc2o1: CC(=O)Nc1cc2ccc(C3CC3)cc2o1; -103.3; -104.3; >99
C=C(O)N=C1Cc2ccc(C3CC3)cc2O1: CC(=O)Nc1cc2ccc(C3CC3)cc2o1; -101.8; -104.8; >99
CC(O)=Nc1cc2ccc(C3CC3)cc2o1: CC(=O)Nc1cc2ccc(C3CC3)cc2o1; -30.6; -34.2; >99
C=C(O)N=C1Cc2ccc(C=O)cc2O1: CC(=O)Nc1cc2ccc(C=O)cc2o1; -110.2; -112.8; >99
C=C(O)N=C1C=C2C=CC(C=O)C=C2O1: CC(=O)Nc1cc2ccc(C=O)cc2o1; -210.4; -210.8; >99
CC(=O)N=C1C=c2ccc(=CO)cc2O1: CC(=O)Nc1cc2ccc(C=O)cc2o1; -114.0; -115.2; >99
CC(=O)N=C1Cc2ccc(C=O)cc2O1: CC(=O)Nc1cc2ccc(C=O)cc2o1; -36.4; -38.0; >99
CC(O)=Nc1cc2ccc(S(C)(=O)=O)cc2o1: CC(=O)Nc1cc2ccc(S(C)(=O)=O)cc2o1; -33.1; -35.6; >99
CC(=O)N=C1Cc2ccc(S(C)(=O)=O)cc2O1: CC(=O)Nc1cc2ccc(S(C)(=O)=O)cc2o1; -38.5; -40.0; >99
C=C(O)N=C1Cc2ccc(S(C)(=O)=O)cc2O1: CC(=O)Nc1cc2ccc(S(C)(=O)=O)cc2o1; -111.5; -115.0; >99
C=C(O)Nc1cc2ccc(S(C)(=O)=O)cc2o1: CC(=O)Nc1cc2ccc(S(C)(=O)=O)cc2o1; -97.8; -99.9; >99
C=C(O)Nc1cc2ccccc2o1: CC(=O)Nc1cc2ccccc2o1; -98.9; -100.9; >99
CC(O)=Nc1cc2ccccc2o1: CC(=O)Nc1cc2ccccc2o1; -31.0; -34.5; >99
CC(=O)N=C1Cc2ccccc2O1: CC(=O)Nc1cc2ccccc2o1; -30.5; -32.8; >99
C=C(O)N=C1Cc2ccccc2O1: CC(=O)Nc1cc2ccccc2o1; -104.2; -107.1; >99
CC(O)=Nc1ccc2cc(Br)oc2c1: CC(=O)Nc1ccc2cc(Br)oc2c1; -44.8; -47.2; >99
C=C(O)Nc1ccc2cc(Br)oc2c1: CC(=O)Nc1ccc2cc(Br)oc2c1; -101.9; -104.2; >99
C=C(O)Nc1ccc2cc(C#N)oc2c1: CC(=O)Nc1ccc2cc(C#N)oc2c1; -100.7; -103.2; >99
CC(O)=Nc1ccc2cc(C(C)(C)C)oc2c1: CC(=O)Nc1ccc2cc(C(C)(C)C)oc2c1; -44.5; -46.9; >99
C=C(O)Nc1ccc2cc(C(C)(C)C)oc2c1: CC(=O)Nc1ccc2cc(C(C)(C)C)oc2c1; -102.3; -104.8; >99
C=C(O)N=C1C=Cc2cc(=C(C)O)oc2=C1: CC(=O)Nc1ccc2cc(C(C)=O)oc2c1; -204.3; -209.8; >99
C=C(O)N=C1C=CC2=CC(C(C)=O)OC2=C1: CC(=O)Nc1ccc2cc(C(C)=O)oc2c1; -205.6; -209.8; >99
C=C(O)N=C1C=Cc2cc(C(=C)O)oc2C1: CC(=O)Nc1ccc2cc(C(C)=O)oc2c1; -239.0; -243.0; >99
C=C(O)C1C=C2C=CC(=NC(C)=O)C=C2O1: CC(=O)Nc1ccc2cc(C(C)=O)oc2c1; -187.4; -189.5; >99